**Calculated conformers (isolated molecules, atoms numbered as in the SMILES, hydrogens last, ±0.004 eV)**

C=C[C@H](CCO)C[C@@H](C=C)CO:

conformer: shape | ΔE (eV)
- 1: C1-C2-C3-C4 113°; C2-C3-C4-C5 52°; C3-C4-C5-O6 56°; C4-C5-O6-H21 177°; C2-C3-C7-C8 -171° | 0.000
- 2: C1-C2-C3-C4 -106°; C2-C3-C4-C5 66°; C3-C4-C5-O6 60°; C4-C5-O6-H21 66°; C2-C3-C7-C8 -71° | 0.023
- 3: C1-C2-C3-C4 -114°; C2-C3-C4-C5 176°; C3-C4-C5-O6 -55°; C4-C5-O6-H21 -63°; C2-C3-C7-C8 -54° | 0.069
- 4: C1-C2-C3-C4 121°; C2-C3-C4-C5 -71°; C3-C4-C5-O6 -81°; C4-C5-O6-H21 -76°; C2-C3-C7-C8 -173° | 0.082
- 5: C1-C2-C3-C4 117°; C2-C3-C4-C5 58°; C3-C4-C5-O6 172°; C4-C5-O6-H21 65°; C2-C3-C7-C8 -173° | 0.102

C=C[C@@H](CO)C[C@@H](C=C)N(C)C:

- 1: C1-C2-C3-C4 118°; C2-C3-C4-O5 -167°; C3-C4-O5-H19 -64°; C2-C3-C6-C7 173°; C3-C6-C7-C8 -51°; hydrogen bond O5-H···N10 1.82 Å | 0.000
- 2: C1-C2-C3-C4 118°; C2-C3-C4-O5 -166°; C3-C4-O5-H19 -54°; C2-C3-C6-C7 168°; C3-C6-C7-C8 -59°; hydrogen bond O5-H···N10 1.82 Å | 0.095
- 3: C1-C2-C3-C4 121°; C2-C3-C4-O5 67°; C3-C4-O5-H19 -174°; C2-C3-C6-C7 -177°; C3-C6-C7-C8 -176° | 0.124
- 4: C1-C2-C3-C4 104°; C2-C3-C4-O5 -63°; C3-C4-O5-H19 51°; C2-C3-C6-C7 59°; C3-C6-C7-C8 52° | 0.144
- 5: C1-C2-C3-C4 117°; C2-C3-C4-O5 64°; C3-C4-O5-H19 -176°; C2-C3-C6-C7 65°; C3-C6-C7-C8 67° | 0.155

C=C[C@@H](CO)C[C@H](C=C)N(C)C:

- 1: C1-C2-C3-C4 -15°; C2-C3-C4-O5 75°; C3-C4-O5-H19 76°; C2-C3-C6-C7 -179°; C3-C6-C7-C8 -147°; hydrogen bond O5-H···N10 1.94 Å | 0.000
- 2: C1-C2-C3-C4 -116°; C2-C3-C4-O5 -158°; C3-C4-O5-H19 -57°; C2-C3-C6-C7 162°; C3-C6-C7-C8 -162°; hydrogen bond O5-H···N10 1.78 Å | 0.006
- 3: C1-C2-C3-C4 107°; C2-C3-C4-O5 -60°; C3-C4-O5-H19 46°; C2-C3-C6-C7 176°; C3-C6-C7-C8 -52° | 0.059
- 4: C1-C2-C3-C4 121°; C2-C3-C4-O5 -177°; C3-C4-O5-H19 -75°; C2-C3-C6-C7 63°; C3-C6-C7-C8 180° | 0.072
- 5: C1-C2-C3-C4 -113°; C2-C3-C4-O5 69°; C3-C4-O5-H19 -52°; C2-C3-C6-C7 178°; C3-C6-C7-C8 -56° | 0.080